Computed reaction enthalpies from bond strengths (gas phase, 298.15 K, bond dissociation enthalpies in kcal/mol, ±0.5 kcal/mol)

[N-]=[N+]=Cc1ccccc1 + N -> [N-]=[N+]=Cc1ccc(N)cc1 + [H][H]
Broken: C-H in [N-]=[N+]=Cc1ccccc1 113.4, N-H in N 107.2
Formed: C-N in [N-]=[N+]=Cc1ccc(N)cc1 103.9, H-H in [H][H] 104.1
ΔH = 220.6 - 208.0 = 12.6 kcal/mol

CC(N=[N+]=[N-])c1ccco1 + Br -> Brc1ccco1 + CCN=[N+]=[N-]
Broken: C-C in CC(N=[N+]=[N-])c1ccco1 101.6, Br-H in Br 87.2
Formed: C-Br in Brc1ccco1 85.9, C-H in CCN=[N+]=[N-] 90.1
ΔH = 188.8 - 176.0 = 12.8 kcal/mol